Calculated bonds broken and formed (isolated molecules, 298.15 K, bond dissociation enthalpies in kJ/mol, machine-learned potential, ±2 kJ/mol)

CCC1CCCC(c2ccccc2)O1 + ClCl -> Cl + CCC1CCCC(c2ccccc2Cl)O1: ΔH -125 kJ/mol
  broken: H-C in CCC1CCCC(c2ccccc2)O1 470, Cl-Cl in ClCl 242
  formed: H-Cl in Cl 431, C-Cl in CCC1CCCC(c2ccccc2Cl)O1 406

OB(O)C1CCC1OC(F)(F)F + C -> COC(F)(F)F + OB(O)C1CCC1: ΔH 53 kJ/mol
  broken: O-C in OB(O)C1CCC1OC(F)(F)F 434, C-H in C 438
  formed: O-C in COC(F)(F)F 407, C-H in OB(O)C1CCC1 412